**Calculated bonds broken and formed (isolated molecules, 298.15 K, bond dissociation enthalpies in kJ/mol, ±2 kJ/mol)**

COc1ccc(C2CCN=N2)cc1 + Cl -> Clc1ccc(C2CCN=N2)cc1 + CO
Broken: C-O in COc1ccc(C2CCN=N2)cc1 426.4, Cl-H in Cl 431.1
Formed: C-Cl in Clc1ccc(C2CCN=N2)cc1 406.0, O-H in CO 438.1
ΔH = 857.5 - 844.1 = 13.4 kJ/mol